Acidities, computed (isolated molecules, 298.15 K, machine-learned potential, ±2 kJ/mol)

CC(=O)Oc1ccnc(C#N)n1

ion formed,atom,deprotonation enthalpy (kJ/mol)
[CH2-]C(=O)Oc1ccnc(C#N)n1,C,1434

COC(=O)c1cc[nH]n1

ion formed,atom,deprotonation enthalpy (kJ/mol)
COC(=O)c1cc[n-]n1,N,1435

O=C(O)CC=NC[N+](=O)[O-]

ion formed,atom,deprotonation enthalpy (kJ/mol)
O=C(O)[CH-]C=NC[N+](=O)[O-],C,1357
O=C(O)CC=N[CH-][N+](=O)[O-],C,1370
O=C([O-])CC=NC[N+](=O)[O-],O,1383

CC#CC1COC(=O)C1Br

ion formed,atom,deprotonation enthalpy (kJ/mol)
CC#CC1COC(=O)[C-]1Br,C,1487

CNc1cc(N=Cc2ccc(C)cc2C)cnn1

ion formed,atom,deprotonation enthalpy (kJ/mol)
C[N-]c1cc(N=Cc2ccc(C)cc2C)cnn1,N,1485

C=CC(=O)CC1CC1

ion formed,atom,deprotonation enthalpy (kJ/mol)
C=CC(=O)[CH-]C1CC1,C,1507

CC(=O)OC=CC1CC1C(N)=O

ion formed,atom,deprotonation enthalpy (kJ/mol)
[CH2-]C(=O)OC=CC1CC1C(N)=O,C,1490
CC(=O)OC=CC1CC1C([NH-])=O,N,1490
CC(=O)OC=CC1C[C-]1C(N)=O,C,1584

OCc1cc2cccc(CO)c2[nH]1

ion formed,atom,deprotonation enthalpy (kJ/mol)
OCc1cc2cccc(CO)c2[n-]1,N,1409